## Conformers, calculated (isolated molecules, atoms numbered as in the SMILES, hydrogens last, machine-learned potential, ±0.1 kcal/mol)

### CSCC(C)(C)[C@]12NCCC[C@H]1CCO[C@H]2C

conformer	shape	energy above the lowest (kcal/mol)
1	C1-S2-C3-C4 93°; S2-C3-C4-C5 -170°; C3-C4-C7-N8 -78°	0.00
2	C1-S2-C3-C4 169°; S2-C3-C4-C5 -55°; C3-C4-C7-N8 166°	0.06
3	C1-S2-C3-C4 -95°; S2-C3-C4-C5 -62°; C3-C4-C7-N8 -66°	0.10
4	C1-S2-C3-C4 -93°; S2-C3-C4-C5 -68°; C3-C4-C7-N8 52°	1.06
5	C1-S2-C3-C4 171°; S2-C3-C4-C5 38°; C3-C4-C7-N8 -64°	1.41

### CSCC(C)(C)[C@]12NCCC[C@@H]1CCO[C@@H]2C

conformer	shape	energy above the lowest (kcal/mol)
1	C1-S2-C3-C4 100°; S2-C3-C4-C5 59°; C3-C4-C7-N8 -151°; C4 on C7 axial; C16 on C7 equatorial; C13 on C12 equatorial; C4 on C7 axial; N8 on C7 equatorial; C11 on C12 equatorial; C17 on C16 equatorial	0.00
2	C1-S2-C3-C4 -99°; S2-C3-C4-C5 54°; C3-C4-C7-N8 -151°; C4 on C7 axial; C16 on C7 equatorial; C13 on C12 equatorial; C4 on C7 axial; N8 on C7 equatorial; C11 on C12 equatorial; C17 on C16 equatorial	1.39
3	C1-S2-C3-C4 -80°; S2-C3-C4-C5 178°; C3-C4-C7-N8 -20°; C4 on C7 axial; C16 on C7 equatorial; C13 on C12 equatorial; C4 on C7 axial; N8 on C7 equatorial; C11 on C12 equatorial; C17 on C16 equatorial	3.45
4	C1-S2-C3-C4 93°; S2-C3-C4-C5 65°; C3-C4-C7-N8 -37°	3.70
5	C1-S2-C3-C4 178°; S2-C3-C4-C5 61°; C3-C4-C7-N8 -161°	4.11

### CSCC(C)(C)[C@H]1CN[C@H](NO)[C@H]1C

conformer	shape	energy above the lowest (kcal/mol)
1	C1-S2-C3-C4 -97°; S2-C3-C4-C5 -177°; C3-C4-C7-C8 70°; N9-C10-N11-O12 162°; C10-N11-O12-H32 127°	0.00
2	C1-S2-C3-C4 97°; S2-C3-C4-C5 -57°; C3-C4-C7-C8 -173°; N9-C10-N11-O12 49°; C10-N11-O12-H32 -45°; hydrogen bond O12-H···N9 2.10 Å	1.32
3	C1-S2-C3-C4 94°; S2-C3-C4-C5 -53°; C3-C4-C7-C8 -46°; N9-C10-N11-O12 49°; C10-N11-O12-H32 -46°; hydrogen bond O12-H···N9 2.11 Å	1.44
4	C1-S2-C3-C4 -175°; S2-C3-C4-C5 60°; C3-C4-C7-C8 82°; N9-C10-N11-O12 160°; C10-N11-O12-H32 127°	1.78
5	C1-S2-C3-C4 180°; S2-C3-C4-C5 59°; C3-C4-C7-C8 -178°; N9-C10-N11-O12 -178°; C10-N11-O12-H32 -122°	2.69